Conformers (computed, isolated molecules, atoms numbered as in the SMILES, hydrogens last, ±0.1 kcal/mol)

**CCS[C@@]1(CN)C[C@@H](OC)[C@](N)(OC(F)(F)F)[C@@H]1C(N)=O**

conformer: shape | ΔE (kcal/mol)
- 1: C1-C2-S3-C4 -178°; C2-S3-C4-C5 -69°; S3-C4-C5-N6 -63°; C4-C5-N6-H29 -170°; C7-C8-O9-C10 -80° | 0.00
- 2: C1-C2-S3-C4 -114°; C2-S3-C4-C5 -73°; S3-C4-C5-N6 -61°; C4-C5-N6-H29 -72°; C7-C8-O9-C10 -79° | 0.82
- 3: C1-C2-S3-C4 179°; C2-S3-C4-C5 -57°; S3-C4-C5-N6 -43°; C4-C5-N6-H29 171°; C7-C8-O9-C10 -158°; hydrogen bond N12-H···O21 1.91 Å; hydrogen bond N20-H···N6 1.78 Å | 1.15
- 4: C1-C2-S3-C4 167°; C2-S3-C4-C5 -180°; S3-C4-C5-N6 -59°; C4-C5-N6-H29 -159°; C7-C8-O9-C10 -159°; hydrogen bond N12-H···O21 2.16 Å | 1.67
- 5: C1-C2-S3-C4 -63°; C2-S3-C4-C5 -59°; S3-C4-C5-N6 160°; C4-C5-N6-H29 77°; C7-C8-O9-C10 -152°; hydrogen bond N6-H···O21 2.00 Å | 2.44

**CCS[C@@]1(CN)C[C@H](OC)[C@@](N)(OC(F)(F)F)[C@@H]1C(N)=O**

- 1: C1-C2-S3-C4 -109°; C2-S3-C4-C5 -176°; S3-C4-C5-N6 69°; C4-C5-N6-H29 -71°; C7-C8-O9-C10 73°; hydrogen bond N12-H···O21 2.10 Å | 0.00
- 2: C1-C2-S3-C4 -171°; C2-S3-C4-C5 -50°; S3-C4-C5-N6 -50°; C4-C5-N6-H29 36°; C7-C8-O9-C10 74°; hydrogen bond N12-H···O21 2.10 Å | 0.22
- 3: C1-C2-S3-C4 97°; C2-S3-C4-C5 71°; S3-C4-C5-N6 178°; C4-C5-N6-H29 100°; C7-C8-O9-C10 79°; hydrogen bond N12-H···N6 2.25 Å; hydrogen bond N20-H···N12 2.00 Å | 1.20
- 4: C1-C2-S3-C4 -72°; C2-S3-C4-C5 -47°; S3-C4-C5-N6 80°; C4-C5-N6-H29 79°; C7-C8-O9-C10 84°; hydrogen bond N12-H···O21 2.09 Å | 1.81
- 5: C1-C2-S3-C4 103°; C2-S3-C4-C5 63°; S3-C4-C5-N6 61°; C4-C5-N6-H29 -65°; C7-C8-O9-C10 77°; hydrogen bond N12-H···O9 2.02 Å | 2.49